Computed bond dissociation enthalpies (gas phase, 298.15 K, ±0.02 eV)

C#CCCC(=O)c1ccccc1:

bond: radicals formed; bond dissociation enthalpy (eV)
C-H: [C]#CCCC(=O)c1ccccc1 + [H]; 5.775
C-C: [C]#C + [CH2]CC(=O)c1ccccc1; 5.436
C-H: C#CCCC(=O)c1cc[c]cc1 + [H]; 4.894
C-H: C#CCCC(=O)c1c[c]ccc1 + [H]; 4.889
C-H: C#CCCC(=O)c1[c]cccc1 + [H]; 4.848
C-C: C#CCC[C]=O + [c]1ccccc1; 4.270
C-H: C#CC[CH]C(=O)c1ccccc1 + [H]; 4.046
C-H: C#C[CH]CC(=O)c1ccccc1 + [H]; 3.886
C-C: C#CC[CH2] + O=[C]c1ccccc1; 3.701
C-C: C#C[CH2] + [CH2]C(=O)c1ccccc1; 3.197

C=C(C)C(=O)C[Si](C)(C)C:

C-H: [CH]=C(C)C(=O)C[Si](C)(C)C + [H]; 4.783
C-H: [CH2][Si](C)(C)CC(=O)C(=C)C + [H]; 4.396
C-C: C=[C]C(=O)C[Si](C)(C)C + [CH3]; 4.333
C-H: C=C(C)C(=O)[CH][Si](C)(C)C + [H]; 4.106
C-C: C=[C]C + C[Si](C)(C)C[C]=O; 4.021
C-Si: C=C(C)C(=O)C[Si](C)C + [CH3]; 4.013
C-H: [CH2]C(=C)C(=O)C[Si](C)(C)C + [H]; 3.896
C-Si: [CH2]C(=O)C(=C)C + C[Si](C)C; 3.825
C-C: C=C(C)[C]=O + [CH2][Si](C)(C)C; 3.648